**Enthalpies of isomers of C9H12N2O6 (computed, isolated molecules, 298.15 K, ±1.1 kJ/mol)**

isomer: enthalpy above the lowest of these (kJ/mol)
COC(=O)[C@H](O)[C@@](O)(OC1CC1)c1conn1: 4
COC(=O)[C@H](O)[C@](O)(OC1CC1)c1conn1: 0